**Conformers (calculated, gas phase, atoms numbered as in the SMILES, hydrogens last, machine-learned potential, ±0.4 kJ/mol)**

C1CC[C@H]2CCCC[C@H](NCC3CCCC3)[C@@H]2CC1

| conformer | shape | relative energy (kJ/mol) |
| --- | --- | --- |
| 1 | C8-C9-N10-C11 174°; C9-N10-C11-C12 -173°; N10-C11-C12-C13 179° | 0.0 |
| 2 | C8-C9-N10-C11 174°; C9-N10-C11-C12 -173°; N10-C11-C12-C13 61° | 2.2 |
| 3 | C8-C9-N10-C11 176°; C9-N10-C11-C12 -162°; N10-C11-C12-C13 -58° | 2.6 |
| 4 | C8-C9-N10-C11 65°; C9-N10-C11-C12 59°; N10-C11-C12-C13 58° | 4.1 |
| 5 | C8-C9-N10-C11 63°; C9-N10-C11-C12 174°; N10-C11-C12-C13 -60° | 5.4 |

C1CC[C@H]2CCCC[C@@H](NCC3CCCC3)[C@@H]2CC1

| conformer | shape | relative energy (kJ/mol) |
| --- | --- | --- |
| 1 | C8-C9-N10-C11 -129°; C9-N10-C11-C12 179°; N10-C11-C12-C13 -179° | 0.0 |
| 2 | C8-C9-N10-C11 74°; C9-N10-C11-C12 -178°; N10-C11-C12-C13 63° | 1.8 |
| 3 | C8-C9-N10-C11 72°; C9-N10-C11-C12 179°; N10-C11-C12-C13 64° | 1.9 |
| 4 | C8-C9-N10-C11 -95°; C9-N10-C11-C12 -84°; N10-C11-C12-C13 175° | 2.0 |
| 5 | C8-C9-N10-C11 -65°; C9-N10-C11-C12 -49°; N10-C11-C12-C13 -175° | 5.8 |